## Conformers (calculated, gas phase, atoms numbered as in the SMILES, hydrogens last, from a machine-learned potential, ±0.1 kcal/mol)

### CN[C@@]1([P@](C)C[N+](=O)[O-])CCC[C@@H]1Oc1ccc[nH]1

conformer  shape                                                                                                                         relative energy (kcal/mol)
1          C1-N2-C3-P4 -70°; N2-C3-P4-C5 -90°; C3-P4-C6-N7 58°; P4-C6-N7-O8 73°; C12-C13-O14-C15 79°; hydrogen bond N19-H···O8 2.21 Å    0.00
2          C1-N2-C3-P4 -81°; N2-C3-P4-C5 -88°; C3-P4-C6-N7 58°; P4-C6-N7-O8 -107°; C12-C13-O14-C15 80°; hydrogen bond N19-H···O9 2.20 Å  0.57
3          C1-N2-C3-P4 64°; N2-C3-P4-C5 -103°; C3-P4-C6-N7 60°; P4-C6-N7-O8 -108°; C12-C13-O14-C15 82°; hydrogen bond N19-H···O9 2.23 Å  2.78
4          C1-N2-C3-P4 -177°; N2-C3-P4-C5 -87°; C3-P4-C6-N7 57°; P4-C6-N7-O8 76°; C12-C13-O14-C15 78°; hydrogen bond N19-H···O8 2.18 Å   4.14
5          C1-N2-C3-P4 -81°; N2-C3-P4-C5 -76°; C3-P4-C6-N7 -156°; P4-C6-N7-O8 106°; C12-C13-O14-C15 77°                                  4.39

### CN[C@@]1([P@](C)C[N+](=O)[O-])CCC[C@H]1Oc1ccc[nH]1

conformer  shape                                                                                                                          relative energy (kcal/mol)
1          C1-N2-C3-P4 -139°; N2-C3-P4-C5 57°; C3-P4-C6-N7 51°; P4-C6-N7-O8 -104°; C12-C13-O14-C15 -148°                                  0.00
2          C1-N2-C3-P4 -117°; N2-C3-P4-C5 48°; C3-P4-C6-N7 -87°; P4-C6-N7-O8 -19°; C12-C13-O14-C15 -66°; hydrogen bond N19-H···O8 2.07 Å  0.22
3          C1-N2-C3-P4 -150°; N2-C3-P4-C5 63°; C3-P4-C6-N7 -74°; P4-C6-N7-O8 91°; C12-C13-O14-C15 -76°                                    1.83
4          C1-N2-C3-P4 176°; N2-C3-P4-C5 51°; C3-P4-C6-N7 58°; P4-C6-N7-O8 62°; C12-C13-O14-C15 -98°; hydrogen bond N19-H···O9 2.20 Å     1.92
5          C1-N2-C3-P4 -145°; N2-C3-P4-C5 42°; C3-P4-C6-N7 55°; P4-C6-N7-O8 81°; C12-C13-O14-C15 -151°; hydrogen bond N2-H···O9 2.23 Å    2.03

### CN[C@@]1(S(=O)(=O)[C@@H]2CC[C@@H]3CCCC[C@H]32)CCN1C(=O)O

conformer  shape                                                                                                                                                                         relative energy (kcal/mol)
1          C1-N2-C3-S4 175°; N2-C3-S4-O5 168°; C3-S4-C7-C8 -180°; C17-N18-C19-O20 -9°; N18-C19-O21-H45 17°; C9 on C10 equatorial; C7 on C15 equatorial; hydrogen bond O21-H···O6 1.81 Å  0.00
2          C1-N2-C3-S4 -66°; N2-C3-S4-O5 103°; C3-S4-C7-C8 -65°; C17-N18-C19-O20 -19°; N18-C19-O21-H45 179°; C9 on C10 equatorial; C7 on C15 equatorial                                  1.20
3          C1-N2-C3-S4 168°; N2-C3-S4-O5 -161°; C3-S4-C7-C8 84°; C17-N18-C19-O20 16°; N18-C19-O21-H45 177°; C9 on C10 equatorial; C7 on C15 equatorial; hydrogen bond N2-H···O6 2.20 Å   2.85
4          C1-N2-C3-S4 -77°; N2-C3-S4-O5 66°; C3-S4-C7-C8 -180°; C17-N18-C19-O20 -161°; N18-C19-O21-H45 178°; C9 on C10 equatorial; C7 on C15 equatorial                                 3.07

### CN[C@@]1(S(=O)(=O)[C@@H]2CC[C@H]3CCCC[C@@H]32)CCN1C(=O)O

conformer  shape                                                                                                                                                                          relative energy (kcal/mol)
1          C1-N2-C3-S4 -65°; N2-C3-S4-O5 -22°; C3-S4-C7-C8 -61°; C17-N18-C19-O20 161°; N18-C19-O21-H45 -178°; C9 on C10 equatorial; C7 on C15 equatorial                                  0.00
2          C1-N2-C3-S4 -57°; N2-C3-S4-O5 62°; C3-S4-C7-C8 -67°; C17-N18-C19-O20 157°; N18-C19-O21-H45 -179°; C9 on C10 equatorial; C7 on C15 equatorial; hydrogen bond N2-H···O20 2.20 Å  0.35
3          C1-N2-C3-S4 -69°; N2-C3-S4-O5 -56°; C3-S4-C7-C8 -70°; C17-N18-C19-O20 -17°; N18-C19-O21-H45 10°; C9 on C10 equatorial; C7 on C15 equatorial; hydrogen bond O21-H···O5 1.79 Å   1.43
4          C1-N2-C3-S4 77°; N2-C3-S4-O5 -48°; C3-S4-C7-C8 -67°; C17-N18-C19-O20 -163°; N18-C19-O21-H45 178°; C9 on C10 equatorial; C7 on C15 equatorial                                   4.18
5          C1-N2-C3-S4 169°; N2-C3-S4-O5 -36°; C3-S4-C7-C8 67°; C17-N18-C19-O20 -173°; N18-C19-O21-H45 178°; C9 on C10 equatorial; C7 on C15 equatorial; hydrogen bond N2-H···O5 2.25 Å   4.44